Calculated geometry (gas phase, Å, at the energy minimum)

17
C6H6FNO2S
S -0.7419 -1.0961 1.2364
H -2.5491 -0.8390 -0.2478
C -2.3553 -0.5504 0.7812
C 0.3168 -0.2447 0.1028
H -2.4168 0.5248 0.9203
N 1.9616 -0.4214 -1.6419
C 0.4556 1.1357 0.0940
C 1.0956 -0.9752 -0.7935
O -0.4604 -0.6208 2.5541
H -3.0384 -1.0609 1.4568
H 2.7772 1.3405 -2.3131
O -0.6345 -2.4888 0.9248
H 1.4547 2.8125 -0.7876
F -0.2797 1.8876 0.9095
C 1.3415 1.7395 -0.7738
H 1.0026 -2.0524 -0.8049
C 2.0705 0.9090 -1.6173
SMILES: CS(=O)(=O)c1cnccc1F